**Calculated bond strengths (gas phase, 298.15 K, some bonds left out, ±0.5 kcal/mol)**

O=CC(O)C(O)c1ccco1:

bond: radicals formed; bond dissociation enthalpy (kcal/mol)
- C-H: O=CC(O)C(O)c1[c]cco1 + [H]; 121.3
- C-H: O=CC(O)C(O)c1cc[c]o1 + [H]; 120.3
- C-H: O=CC(O)C(O)c1c[c]co1 + [H]; 120.0
- O-H: [O]C(C=O)C(O)c1ccco1 + [H]; 110.5
- O-H: [O]C(c1ccco1)C(O)C=O + [H]; 109.9
- C-C: O=CC(O)[CH]O + [c]1ccco1; 106.9
- C-H: O=[C]C(O)C(O)c1ccco1 + [H]; 92.7
- C-O: O=C[CH]C(O)c1ccco1 + [OH]; 90.0
- C-H: O=C[C](O)C(O)c1ccco1 + [H]; 81.9
- C-H: O=CC(O)[C](O)c1ccco1 + [H]; 81.2
- C-C: [CH]=O + O[CH]C(O)c1ccco1; 80.9
- C-O: O=CC(O)[CH]c1ccco1 + [OH]; 80.9
- C-C: O=C[CH]O + O[CH]c1ccco1; 54.6

C=CCCC(C=C)c1ccncc1:

- C-H: C=CCCC(C=C)c1[c]cncc1 + [H]; 112.7
- C-H: [CH]=CCCC(C=C)c1ccncc1 + [H]; 111.4
- C-H: [CH]=CC(CCC=C)c1ccncc1 + [H]; 110.6
- C-H: C=[C]CCC(C=C)c1ccncc1 + [H]; 107.7
- C-H: C=[C]C(CCC=C)c1ccncc1 + [H]; 107.5
- C-H: C=CCCC(C=C)c1c[c]ncc1 + [H]; 107.1
- C-C: [CH]=C + [CH2]CC(C=C)c1ccncc1; 101.2
- C-H: C=CC[CH]C(C=C)c1ccncc1 + [H]; 99.7
- C-C: C=CCC[CH]c1ccncc1 + [CH]=C; 88.6
- C-C: C=C[CH]CCC=C + [c]1ccncc1; 88.3
- C-H: C=C[CH]CC(C=C)c1ccncc1 + [H]; 86.2
- C-H: C=CCC[C](C=C)c1ccncc1 + [H]; 81.2
- C-C: [CH2]C=C + [CH2]C(C=C)c1ccncc1; 76.2
- C-C: [CH2]CC=C + C=C[CH]c1ccncc1; 68.2

O=C(O)C(=O)Cc1cccs1:

- C-H: O=C(O)C(=O)Cc1cc[c]s1 + [H]; 117.9
- C-H: O=C(O)C(=O)Cc1[c]ccs1 + [H]; 116.3
- C-H: O=C(O)C(=O)Cc1c[c]cs1 + [H]; 115.7
- C-O: O=[C]C(=O)Cc1cccs1 + [OH]; 107.1
- C-C: [CH2]C(=O)C(=O)O + [c]1cccs1; 99.5
- C-C: O=[C]O + O=[C]Cc1cccs1; 81.2
- C-H: O=C(O)C(=O)[CH]c1cccs1 + [H]; 75.0
- C-C: O=[C]C(=O)O + [CH2]c1cccs1; 72.1

CN(C)c1cccc2ccc(S(C)(=O)=O)cc12:

- C-H: CN(C)c1cccc2c[c]c(S(C)(=O)=O)cc12 + [H]; 114.5
- C-H: CN(C)c1cc[c]c2ccc(S(C)(=O)=O)cc12 + [H]; 113.9
- C-H: CN(C)c1cccc2ccc(S(C)(=O)=O)[c]c12 + [H]; 113.4
- C-H: CN(C)c1cccc2[c]cc(S(C)(=O)=O)cc12 + [H]; 113.3
- C-H: CN(C)c1[c]ccc2ccc(S(C)(=O)=O)cc12 + [H]; 112.6
- C-H: CN(C)c1c[c]cc2ccc(S(C)(=O)=O)cc12 + [H]; 112.3
- C-H: [CH2]S(=O)(=O)c1ccc2cccc(N(C)C)c2c1 + [H]; 104.1
- C-N: C[N]C + CS(=O)(=O)c1ccc2ccc[c]c2c1; 95.1
- C-H: [CH2]N(C)c1cccc2ccc(S(C)(=O)=O)cc12 + [H]; 92.0
- C-S: CN(C)c1cccc2cc[c]cc12 + C[S](=O)=O; 84.1
- C-S: CN(C)c1cccc2ccc([S](=O)=O)cc12 + [CH3]; 71.7
- C-N: [CH3] + C[N]c1cccc2ccc(S(C)(=O)=O)cc12; 67.2